Calculated positions (Å) and forces (eV/Å, ±0.009), distorted molecules. Atoms in the order of the SMILES, hydrogens last

**C[S@@](=O)[C@@H](O)[C@@H](O)CCC#N**

Energy above the relaxed shape: 5.949 eV

Positions:
C1 0.877 -1.205 -2.908
S2 -0.222 -1.617 -1.717
O3 0.004 -2.706 -0.741
C4 -0.197 -0.209 -0.753
O5 -0.889 0.753 -1.390
C6 -0.758 -0.658 0.925
O7 0.131 -1.433 1.413
C8 -1.002 0.662 1.538
C9 0.223 1.270 2.091
C10 0.775 2.318 1.051
N11 1.047 2.803 0.081
H12 0.775 -1.950 -3.437
H13 1.895 -1.081 -2.329
H14 0.675 -0.318 -3.317
H15 0.852 0.084 -0.313
H16 -0.267 1.641 -1.017
H17 -1.852 -0.860 0.624
H18 0.287 -2.097 0.870
H19 -1.787 1.514 1.144
H20 -1.609 0.326 2.530
H21 0.115 2.008 2.882
H22 1.006 0.745 2.391

Forces:
C1 6.058 3.701 7.499
S2 -5.311 -0.106 1.408
O3 1.748 -1.296 -0.450
C4 1.909 -0.371 5.052
O5 2.544 5.418 1.281
C6 -4.916 4.010 -7.894
O7 0.914 3.060 6.999
C8 -3.068 0.819 4.472
C9 -0.729 6.875 -1.842
C10 -1.698 -4.747 4.660
N11 1.249 2.747 -4.457
H12 0.200 -7.115 -6.310
H13 -1.322 -0.567 -1.663
H14 -1.321 3.249 -1.572
H15 -1.195 -0.480 -1.628
H16 -2.996 -2.940 -1.947
H17 1.373 -1.650 0.771
H18 1.099 -5.231 -4.248
H19 2.193 -2.673 0.073
H20 1.144 0.817 -1.738
H21 -0.955 -0.439 0.673
H22 3.076 -3.077 0.860

**C=C[C@@H](CCO)C[C@H](N)C=C**

Energy above the relaxed shape: 4.337 eV

Positions:
C1 -2.494 -0.385 -2.235
C2 -1.432 0.192 -1.458
C3 0.091 -0.516 -1.276
C4 1.146 0.348 -1.808
C5 0.809 1.852 -1.683
O6 0.353 2.344 -0.505
C7 0.115 -1.086 0.144
C8 -0.093 -0.106 1.324
N9 1.121 0.673 1.523
C10 -0.402 -0.829 2.486
C11 0.373 -1.129 3.591
H12 -3.438 -0.094 -2.304
H13 -2.255 -1.280 -2.870
H14 -1.539 1.107 -0.990
H15 -0.139 -1.461 -1.766
H16 1.872 0.182 -1.215
H17 1.323 0.157 -2.708
H18 1.687 2.366 -2.245
H19 -0.095 2.053 -2.558
H20 0.905 1.963 0.198
H21 1.087 -1.508 0.358
H22 -0.662 -1.906 0.228
H23 -0.908 0.492 1.191
H24 1.217 1.313 2.263
H25 1.920 -0.029 1.612
H26 -1.425 -1.399 2.487
H27 1.167 -0.672 3.892
H28 0.056 -1.792 4.522

Forces:
C1 7.624 -1.132 1.571
C2 -0.883 -4.152 -2.936
C3 -6.179 -0.661 0.136
C4 -5.810 3.624 4.565
C5 -1.056 0.297 -5.975
O6 0.345 0.482 0.725
C7 -0.635 0.533 0.794
C8 2.606 -0.023 -0.580
N9 2.530 -1.815 -2.127
C10 -1.809 -4.791 5.046
C11 -6.216 -2.944 -0.381
H12 -3.693 1.845 -0.028
H13 -0.145 0.750 0.898
H14 -0.477 1.567 1.071
H15 0.808 0.114 -1.110
H16 5.967 -1.073 3.599
H17 1.679 -1.489 -7.434
H18 -0.986 -0.141 1.562
H19 2.173 -0.503 2.437
H20 -0.103 -0.187 0.191
H21 0.387 -0.565 -0.107
H22 0.930 0.983 -0.144
H23 -2.013 2.108 -1.091
H24 -0.617 0.538 1.312
H25 -1.368 1.489 -0.088
H26 1.865 1.064 -0.207
H27 5.184 2.931 0.811
H28 -0.110 1.148 -2.508

**C=CO[C@@H](/C=C\B(O)O)C(C)C**

Energy above the relaxed shape: 0.317 eV

Positions:
C1 -0.828 1.916 -2.301
C2 -1.032 0.614 -2.615
O3 -0.668 -0.470 -1.894
C4 -0.024 -0.297 -0.667
C5 -1.045 0.131 0.329
C6 -0.877 1.026 1.333
B7 0.379 1.911 1.678
O8 1.368 2.081 0.739
O9 0.411 2.549 2.873
C10 0.628 -1.615 -0.338
C11 1.560 -1.439 0.848
C12 -0.357 -2.721 -0.123
H13 -1.149 2.660 -3.013
H14 -0.306 2.237 -1.369
H15 -1.539 0.371 -3.529
H16 0.735 0.492 -0.788
H17 -1.993 -0.395 0.244
H18 -1.761 1.113 2.026
H19 1.989 2.687 1.132
H20 -0.273 2.408 3.461
H21 1.252 -1.857 -1.211
H22 0.987 -1.210 1.758
H23 2.303 -0.632 0.706
H24 2.113 -2.402 1.041
H25 -0.956 -2.553 0.754
H26 -1.038 -2.848 -0.965
H27 0.183 -3.668 -0.018

Forces:
C1 0.531 -0.738 0.767
C2 0.371 1.534 0.710
O3 -0.712 -0.595 -1.483
C4 0.268 1.296 0.002
C5 -0.055 0.535 1.145
C6 -0.770 -0.476 0.207
B7 -1.180 -0.810 -0.803
O8 -0.494 0.059 0.921
O9 2.762 0.909 -1.471
C10 1.023 0.245 -0.226
C11 0.721 -0.741 0.682
C12 -0.076 -0.904 -0.414
H13 -0.017 0.028 0.067
H14 -0.602 -0.263 -1.035
H15 -0.073 -0.407 -0.154
H16 -0.039 -0.362 0.184
H17 0.037 0.042 -0.030
H18 0.871 0.017 -0.705
H19 0.659 0.362 -0.108
H20 -2.022 -0.557 1.436
H21 -0.192 0.055 0.105
H22 0.163 -0.049 -0.205
H23 -0.403 -0.419 -0.053
H24 -0.486 0.963 -0.170
H25 -0.196 -0.009 0.506
H26 0.063 0.157 -0.040
H27 -0.151 0.130 0.166

**C=C[C@@H](CF)C[C@@H](C=C)Oc1ccccc1**

Energy above the relaxed shape: 0.590 eV

Positions:
C1 1.763 2.181 2.411
C2 0.511 1.669 2.492
C3 0.238 0.181 2.692
C4 -0.403 0.006 4.060
F5 -0.618 -1.318 4.285
C6 -0.722 -0.360 1.653
C7 -0.102 -0.318 0.206
C8 1.028 -1.307 0.089
C9 2.321 -0.923 0.007
O10 -1.157 -0.704 -0.685
C11 -1.042 -0.449 -1.999
C12 0.068 0.184 -2.618
C13 0.041 0.376 -3.987
C14 -0.971 -0.010 -4.752
C15 -2.125 -0.651 -4.151
C16 -2.089 -0.876 -2.768
H17 1.895 3.253 2.306
H18 2.658 1.537 2.535
H19 -0.328 2.262 2.393
H20 1.179 -0.361 2.706
H21 -1.338 0.546 4.113
H22 0.309 0.340 4.833
H23 -1.639 0.282 1.618
H24 -0.995 -1.348 1.868
H25 0.225 0.702 -0.028
H26 0.758 -2.309 0.089
H27 3.104 -1.666 -0.033
H28 2.593 0.093 -0.009
H29 0.942 0.463 -1.988
H30 0.897 0.871 -4.456
H31 -0.994 0.150 -5.836
H32 -2.932 -0.991 -4.755
H33 -2.923 -1.318 -2.303

Forces:
C1 -0.712 -0.546 0.417
C2 2.822 -1.811 0.016
C3 -0.311 0.964 0.336
C4 1.377 0.650 0.129
F5 -0.461 -0.987 0.207
C6 0.323 2.025 -2.001
C7 -0.335 -0.500 0.659
C8 1.352 2.590 -0.066
C9 -1.250 -1.614 0.122
O10 -0.102 0.057 1.058
C11 1.980 0.823 -0.550
C12 -0.137 -0.458 1.946
C13 2.753 1.271 0.770
C14 -4.154 -1.623 -1.574
C15 2.585 0.791 0.563
C16 -0.861 0.303 -2.126
H17 0.162 -0.171 -0.072
H18 -0.721 0.536 -0.194
H19 -1.572 1.365 -0.188
H20 0.127 -0.126 -0.161
H21 -0.307 0.105 0.177
H22 -0.478 0.133 -0.199
H23 0.600 -0.555 0.100
H24 -0.482 -1.435 0.336
H25 0.003 -0.155 0.091
H26 -0.457 -1.748 0.040
H27 0.075 0.039 -0.031
H28 0.284 1.098 -0.009
H29 -0.808 -0.145 -0.861
H30 -0.221 -0.183 0.207
H31 0.188 -0.007 0.511
H32 -0.495 -0.121 -0.251
H33 -0.766 -0.565 0.593